Interaction energies, calculated (gas phase, molecules kept rigid in the shapes that they have in contact, zero with the same shapes far apart, ±0.4 kJ/mol)

FCC1CCC1 and CCO, F···H

distance (Å)  interaction energy (kJ/mol)
1.57          -7
1.77          -20
1.97          -22
2.17          -21
2.37          -18
2.67          -14
2.97          -10
3.47          -6
3.97          -4
4.97          -2
5.97          -1
7.97          0

NC1C=C1 and Fc1ccccc1, C···C

distance (Å)  interaction energy (kJ/mol)
3.10          -6
3.30          -14
3.50          -15
3.70          -15
3.90          -13
4.20          -10
4.50          -7
5.00          -4
5.50          -3
6.50          -1
7.50          -1
9.50          0

[C-]#N and C1CO1, N···C

distance (Å)  interaction energy (kJ/mol)
2.90          -26
3.10          -35
3.30          -37
3.50          -35
3.70          -33
4.00          -28
4.30          -24
4.80          -18
5.30          -14
6.30          -9
7.30          -6
9.30          -4

C[C@@H]1C=CC1 and Cl, C···Cl

distance (Å)  interaction energy (kJ/mol)
3.20          -7
3.40          -15
3.60          -17
3.80          -16
4.00          -14
4.30          -10
4.60          -8
5.10          -4
5.60          -3
6.60          -1
7.60          0
9.60          0